# Reaction energies (calculated, gas phase, 298.15 K, ±3 kJ/mol)

{"reaction": "CC(CCN)CN(C)C + ClCl -> CC(CCN)C(Cl)N(C)C + Cl", "type": "chlorination of a saturated carbon", "reaction_enthalpy_kj_per_mol": -150, "delta_g_kj_per_mol": -146, "log10_k": 25.6}
{"reaction": "CC(CCN)CN(C)C + C -> CCC(C)CN(C)C + CN", "type": "exchange of groups with methane", "reaction_enthalpy_kj_per_mol": 21, "delta_g_kj_per_mol": 11, "log10_k": -1.9}
{"reaction": "CC(CCN)C[N+](=O)[O-] + 3 [H][H] -> CC(CN)CCN + 2 O", "type": "reduction of the nitro group with hydrogen", "reaction_enthalpy_kj_per_mol": -423, "delta_g_kj_per_mol": -413, "log10_k": 72.3}
{"reaction": "CC(CCN)C[N+](=O)[O-] + C -> CC(C)CCN + C[N+](=O)[O-]", "type": "exchange of groups with methane", "reaction_enthalpy_kj_per_mol": 25, "delta_g_kj_per_mol": 10, "log10_k": -1.7}
{"reaction": "CC(CCO)CC(=O)O + ClCl -> CC(CCO)C(Cl)C(=O)O + Cl", "type": "chlorination of a saturated carbon", "reaction_enthalpy_kj_per_mol": -108, "delta_g_kj_per_mol": -102, "log10_k": 17.9}
{"reaction": "CC(CCO)CC(=O)O -> CC(C)CCO + O=C=O", "type": "loss of carbon dioxide", "reaction_enthalpy_kj_per_mol": -24, "delta_g_kj_per_mol": -71, "log10_k": 12.4}
{"reaction": "CC(CCO)CC(C)(C)C + ClCl -> CC(CCO)C(Cl)C(C)(C)C + Cl", "type": "chlorination of a saturated carbon", "reaction_enthalpy_kj_per_mol": -127, "delta_g_kj_per_mol": -123, "log10_k": 21.5}
{"reaction": "CC(CCO)CC(C)(C)C + C -> CC(C)(C)C + CC(C)CCO", "type": "exchange of groups with methane", "reaction_enthalpy_kj_per_mol": 0, "delta_g_kj_per_mol": -5, "log10_k": 1.0}
{"reaction": "CC(CCO)CC(F)(F)F + C -> CC(C)CCO + CC(F)(F)F", "type": "exchange of groups with methane", "reaction_enthalpy_kj_per_mol": 4, "delta_g_kj_per_mol": -3, "log10_k": 0.5}
{"reaction": "CC(CCO)CC(F)(F)F + ClCl -> OCCC(CCl)CC(F)(F)F + Cl", "type": "chlorination of a saturated carbon", "reaction_enthalpy_kj_per_mol": -124, "delta_g_kj_per_mol": -120, "log10_k": 20.9}
{"reaction": "CC(CCO)CC(N)=O + C -> CC(C)CC(N)=O + CCO", "type": "exchange of groups with methane", "reaction_enthalpy_kj_per_mol": 23, "delta_g_kj_per_mol": 8, "log10_k": -1.5}
{"reaction": "CC(CCO)CC(N)=O -> CC(CC=O)CC(N)=O + [H][H]", "type": "loss of hydrogen from the alcohol", "reaction_enthalpy_kj_per_mol": 78, "delta_g_kj_per_mol": 41, "log10_k": -7.2}
{"reaction": "CC(CCO)CCO -> C=CC(C)CCO + O", "type": "loss of water", "reaction_enthalpy_kj_per_mol": 32, "delta_g_kj_per_mol": -18, "log10_k": 3.2}
{"reaction": "CC(CCO)CCO + ClCl -> CC(CCO)CC(O)Cl + Cl", "type": "chlorination of a saturated carbon", "reaction_enthalpy_kj_per_mol": -143, "delta_g_kj_per_mol": -141, "log10_k": 24.7}
{"reaction": "CC(CCO)CN(C)C -> CC(CC=O)CN(C)C + [H][H]", "type": "loss of hydrogen from the alcohol", "reaction_enthalpy_kj_per_mol": 79, "delta_g_kj_per_mol": 39, "log10_k": -6.8}
{"reaction": "CC(CCO)CN(C)C + C -> CCCCO + CCN(C)C", "type": "exchange of groups with methane", "reaction_enthalpy_kj_per_mol": 33, "delta_g_kj_per_mol": 18, "log10_k": -3.2}